## Computed conformers of O=C(Nc1nnon1)c1cccc(CCCl)c1/C=C\Cl (isolated molecules, atoms numbered as in the SMILES, hydrogens last, ±0.1 kcal/mol)

conformer: shape, relative energy (kcal/mol)
1: O1-C2-N3-C4 5°; C2-N3-C4-N5 -180°; O1-C2-C9-C10 52°; C12-C13-C14-C15 -96°; C13-C14-C15-Cl16 -179°, 0.00
2: O1-C2-N3-C4 -3°; C2-N3-C4-N5 180°; O1-C2-C9-C10 -49°; C12-C13-C14-C15 100°; C13-C14-C15-Cl16 -65°, 0.19
3: O1-C2-N3-C4 -4°; C2-N3-C4-N5 178°; O1-C2-C9-C10 -55°; C12-C13-C14-C15 -95°; C13-C14-C15-Cl16 64°, 0.28
4: O1-C2-N3-C4 -157°; C2-N3-C4-N5 162°; O1-C2-C9-C10 -124°; C12-C13-C14-C15 -97°; C13-C14-C15-Cl16 67°, 0.43